# Isomers, computed (gas phase, 298.15 K, machine-learned potential, ±0.2 kcal/mol)

## C10H14O

{"isomer": "C=CC[C@H](C=O)/C=C\\C(=C)C", "enthalpy_above_the_lowest_of_these_kcal_per_mol": 3.7}
{"isomer": "C=CC[C@H](C=O)/C=C/C(=C)C", "enthalpy_above_the_lowest_of_these_kcal_per_mol": 0.0}

## C7H9NO5

{"isomer": "CC(=O)O[C@H]1C(=O)NC(=O)[C@H]1CO", "enthalpy_above_the_lowest_of_these_kcal_per_mol": 1.5}
{"isomer": "CC(=O)O[C@H]1C(=O)NC(=O)[C@@H]1CO", "enthalpy_above_the_lowest_of_these_kcal_per_mol": 0.0}

## C8H15NO2

{"isomer": "CN(C)[C@H]1CCC[C@H](C=O)O1", "enthalpy_above_the_lowest_of_these_kcal_per_mol": 1.0}
{"isomer": "CN(C)[C@H]1CCC[C@@H](C=O)O1", "enthalpy_above_the_lowest_of_these_kcal_per_mol": 0.0}

## C13H15FO2

{"isomer": "C=C[C@H](COC)O/C=C/c1ccc(F)cc1", "enthalpy_above_the_lowest_of_these_kcal_per_mol": 1.2}
{"isomer": "C=C[C@H](COC)O/C=C\\c1ccc(F)cc1", "enthalpy_above_the_lowest_of_these_kcal_per_mol": 0.0}